**Computed geometry and vibrations of CCC(=O)[C@@H]1CC[C@H](NC(=O)N[C@H](S)n2ncc(Cl)n2)CO1, C12H18ClN5O3S (gas phase, Å, at the energy minimum)**

40
CCC(=O)[C@@H]1CC[C@H](NC(=O)N[C@H](S)n2ncc(Cl)n2)CO1 C12H18ClN5O3S
C 1.1740 -0.2696 -4.7808
C 1.6866 0.5474 -3.6103
C 0.6825 0.6820 -2.4910
O -0.4756 0.3546 -2.6095
C 1.2278 1.2215 -1.1799
C 1.7295 0.0612 -0.3181
C 2.1948 0.5836 1.0366
C 1.1084 1.4510 1.6751
N -0.0672 0.6797 2.0485
C 0.0299 -0.2022 3.0825
O 1.0111 -0.2963 3.7991
N -1.0793 -1.0114 3.2970
C -2.3936 -0.7400 2.8011
S -3.6748 -1.3744 3.9004
N -2.5757 -1.2513 1.4434
N -2.3135 -0.4666 0.4064
C -2.3719 -1.2824 -0.6438
C -2.6612 -2.5625 -0.1579
Cl -2.8655 -4.0043 -1.0357
N -2.7731 -2.5292 1.1659
C 0.6740 2.5172 0.6860
O 0.2043 1.9345 -0.5205
H 0.2615 0.1650 -5.1811
H 1.9179 -0.3118 -5.5735
H 0.9437 -1.2866 -4.4697
H 2.6091 0.1299 -3.1980
H 1.9415 1.5658 -3.9196
H 2.0666 1.9005 -1.3951
H 2.5389 -0.4657 -0.8259
H 0.9038 -0.6433 -0.1919
H 3.0924 1.1945 0.9072
H 2.4467 -0.2332 1.7100
H 1.5000 1.9229 2.5756
H -0.7570 0.5324 1.3209
H -1.0092 -1.5636 4.1343
H -2.5616 0.3328 2.7034
H -3.5357 -2.6432 3.4935
H -2.1927 -0.9269 -1.6421
H 1.5173 3.1863 0.4781
H -0.1549 3.1016 1.0791

Vibrational wavenumbers, cm⁻¹: 17, 20, 34, 55, 66, 73, 83, 91, 101, 118, 139, 172, 174, 209, 215, 231, 241, 249, 256, 272, 311, 330, 354, 380, 402, 414, 423, 447, 498, 506, 509, 563, 591, 632, 670, 675, 685, 697, 722, 731, 784, 797, 853, 859, 866, 884, 891, 908, 943, 979, 999, 1002, 1012, 1030, 1033, 1056, 1059, 1082, 1089, 1116, 1145, 1153, 1166, 1171, 1185, 1223, 1250, 1257, 1284, 1290, 1304, 1311, 1318, 1329, 1355, 1366, 1370, 1376, 1381, 1404, 1407, 1412, 1420, 1425, 1427, 1446, 1461, 1485, 1493, 1499, 1502, 1505, 1509, 1580, 1755, 1784, 2696, 2962, 3002, 3027, 3034, 3040, 3056, 3063, 3087, 3088, 3091, 3115, 3116, 3132, 3142, 3289, 3493, 3638
Zero-point energy: 8.581 eV
Entropy at 298.15 K (vibrations below 60 cm^-1 counted as 60): 652.3 J/(mol K)
Rotational constants (GHz): 0.280, 0.184, 0.125